Computed bonds broken and formed (isolated molecules, 298.15 K, bond dissociation enthalpies in kJ/mol, ±1.9 kJ/mol):

NCCCCCCl + water (O) → NCCC(O)CCCl + hydrogen ([H][H]): ΔH 69.7 kJ/mol
  broken: C-H in NCCCCCCl 414.3, O-H in water (O) 496.4
  formed: C-O in NCCC(O)CCCl 405.6, H-H in hydrogen ([H][H]) 435.4

NCCCCCN + hydrogen ([H][H]) → ethylamine (CCN) + CCCN: ΔH -42.7 kJ/mol
  broken: C-C in NCCCCCN 371.8, H-H in hydrogen ([H][H]) 435.4
  formed: C-H in ethylamine (CCN) 425.7, C-H in CCCN 424.2